Distorted molecules: calculated positions (Å), relaxed positions (Å), forces (kcal/mol/Å, ±0.2) and work on the way back, half of force times distance (kcal/mol); atoms in the order of the SMILES, hydrogens last

**COCC[C@H](C#N)c1ccc(N)cc1**

atom x y z x0 y0 z0 Fx Fy Fz work
C1 1.491 0.081 3.142 1.506 0.140 3.179 31.1 108.1 88.0 5.1
O2 0.967 -0.869 2.416 0.972 -0.898 2.390 -23.6 -72.0 -51.1 1.6
C3 1.668 -1.033 1.194 1.659 -1.020 1.162 -29.1 21.0 -29.7 0.7
C4 0.976 -2.092 0.346 0.977 -2.086 0.336 7.3 -8.6 -14.3 0.0
C5 -0.539 -1.782 0.095 -0.516 -1.770 0.115 34.4 -1.3 31.5 0.7
C6 -1.115 -2.862 -0.658 -1.121 -2.849 -0.672 19.4 48.8 32.0 0.0
N7 -1.574 -3.698 -1.261 -1.564 -3.706 -1.312 -30.7 -60.4 -42.8 1.2
C8 -0.704 -0.457 -0.514 -0.730 -0.424 -0.543 -9.6 23.6 -33.9 1.0
C9 -0.547 -0.232 -1.862 -0.537 -0.245 -1.911 15.7 -47.5 -48.5 1.6
C10 -0.694 1.015 -2.449 -0.669 1.008 -2.492 21.4 -30.8 -72.5 1.9
C11 -1.016 2.097 -1.717 -1.002 2.118 -1.714 -8.4 58.6 26.9 0.6
N12 -1.035 3.399 -2.289 -1.078 3.390 -2.286 -4.8 -13.7 19.4 0.2
C13 -1.225 1.938 -0.336 -1.197 1.942 -0.344 10.4 -11.0 -16.8 0.2
C14 -1.048 0.668 0.195 -1.063 0.684 0.230 -16.0 14.0 54.2 1.2
H15 0.918 0.228 4.136 0.945 0.166 4.107 18.5 -13.0 -34.9 1.2
H16 2.583 -0.030 3.421 2.563 -0.037 3.401 -21.0 -6.0 -7.7 0.3
H17 1.425 1.108 2.657 1.413 1.105 2.669 1.9 -20.4 4.4 0.0
H18 1.625 -0.053 0.637 1.646 -0.060 0.633 5.8 -16.2 11.8 0.1
H19 2.695 -1.308 1.349 2.704 -1.295 1.340 13.1 -1.9 6.8 0.0
H20 1.084 -3.058 0.857 1.065 -3.051 0.835 -4.3 3.2 -5.0 0.1
H21 1.483 -2.184 -0.664 1.475 -2.160 -0.631 -9.7 4.7 26.8 0.5
H22 -0.999 -1.729 1.073 -1.005 -1.762 1.089 -5.6 -6.5 6.2 0.2
H23 -0.299 -1.118 -2.542 -0.296 -1.096 -2.536 -8.0 31.2 22.7 0.4
H24 -0.493 1.128 -3.579 -0.516 1.127 -3.558 -9.5 -5.1 44.7 0.6
H25 -1.643 4.019 -1.768 -1.664 4.035 -1.784 3.3 -0.7 -4.6 0.0
H26 -1.292 3.390 -3.255 -1.294 3.389 -3.269 -2.3 0.7 -9.1 0.1
H27 -1.447 2.796 0.282 -1.456 2.792 0.274 -2.2 -2.6 2.1 0.0
H28 -1.225 0.535 1.268 -1.213 0.563 1.295 2.5 3.9 -6.4 0.0

Sum of the work: 19.6 kcal/mol. Energy above the relaxed shape: 19.2 kcal/mol

**O=C(O)C[C@H](O)/C=C/C(=O)C(F)F**

atom x y z x0 y0 z0 Fx Fy Fz work
O1 -2.544 0.213 -1.763 -2.544 0.213 -1.763 0.2 0.4 0.5 0.0
C2 -2.324 1.178 -1.069 -2.324 1.178 -1.069 0.1 -0.6 -0.5 0.0
O3 -3.294 1.833 -0.419 -3.294 1.833 -0.419 -0.2 0.0 0.0 0.0
C4 -0.972 1.799 -0.851 -0.972 1.799 -0.851 0.1 -0.2 0.0 0.0
C5 0.177 0.856 -1.213 0.177 0.856 -1.213 -1.2 -0.1 -0.6 0.0
O6 0.135 0.485 -2.575 0.135 0.485 -2.575 0.2 -0.1 -0.4 0.0
C7 0.198 -0.351 -0.321 0.198 -0.351 -0.321 1.5 7.2 -4.2 0.0
C8 1.156 -0.583 0.580 1.156 -0.583 0.580 -27.4 1.1 -19.4 0.0
C9 1.111 -1.784 1.438 1.111 -1.784 1.438 -31.8 59.9 -65.2 0.0
O10 0.220 -2.603 1.443 0.220 -2.603 1.443 19.4 -1.6 14.0 0.0
C11 2.324 -1.702 2.205 2.296 -1.973 2.383 -25.3 -246.6 164.5 48.4
F12 2.382 -0.897 3.206 2.382 -0.897 3.206 11.1 86.4 13.5 0.0
F13 3.441 -2.022 1.662 3.441 -2.022 1.662 59.7 36.2 -56.3 0.0
H14 -4.125 1.391 -0.641 -4.125 1.391 -0.641 0.1 0.1 0.1 0.0
H15 -0.920 2.682 -1.490 -0.920 2.682 -1.490 0.0 0.2 0.0 0.0
H16 -0.897 2.136 0.181 -0.897 2.136 0.181 -0.2 0.1 0.2 0.0
H17 1.110 1.404 -1.082 1.110 1.404 -1.082 -0.3 -0.2 -0.1 0.0
H18 -0.730 0.086 -2.726 -0.730 0.086 -2.726 0.0 0.1 0.1 0.0
H19 -0.613 -1.065 -0.425 -0.613 -1.065 -0.425 0.2 -0.3 0.3 0.0
H20 1.993 0.092 0.704 1.993 0.092 0.704 0.8 1.6 -0.8 0.0
H21 2.199 -2.878 2.978 2.199 -2.878 2.978 -6.9 56.1 -45.6 0.0

Sum of the work: 48.4 kcal/mol. Energy above the relaxed shape: 59.3 kcal/mol

**CC(=O)[C@H](C=O)/C=C\N**

atom x y z x0 y0 z0 Fx Fy Fz work
C1 -0.714 -2.350 -0.919 -0.715 -2.357 -0.941 22.0 -36.7 5.6 0.1
C2 -0.001 -1.769 0.267 -0.025 -1.732 0.238 -12.4 4.7 39.7 -0.3
O3 0.234 -2.337 1.330 0.172 -2.327 1.275 -5.8 2.1 -33.5 1.1
C4 0.329 -0.293 0.138 0.383 -0.280 0.074 106.5 -49.0 -97.4 5.7
C5 1.529 0.097 0.930 1.559 0.103 0.938 85.8 93.9 -54.7 1.3
O6 2.401 1.002 0.522 2.391 0.907 0.573 -89.3 -89.6 38.4 5.7
C7 -0.701 0.548 0.503 -0.765 0.614 0.494 -93.5 124.9 9.9 7.1
C8 -0.798 1.914 0.132 -0.793 1.918 0.172 30.5 -81.8 11.3 0.1
N9 0.143 2.545 -0.662 0.165 2.569 -0.574 -14.6 60.6 15.0 1.2
H10 -1.089 -3.369 -0.714 -1.083 -3.344 -0.679 7.5 12.0 -1.2 0.2
H11 0.036 -2.381 -1.717 -0.011 -2.432 -1.771 -3.1 -4.8 -0.6 0.2
H12 -1.508 -1.756 -1.295 -1.535 -1.718 -1.269 -15.4 19.3 -0.6 0.6
H13 0.662 -0.140 -0.988 0.642 -0.070 -0.968 -16.2 -0.4 41.6 0.6
H14 1.617 -0.362 1.875 1.585 -0.342 1.941 8.1 -8.5 30.6 0.8
H15 -1.489 0.150 1.119 -1.561 0.198 1.093 -5.1 2.9 3.3 0.2
H16 -1.631 2.485 0.447 -1.641 2.519 0.465 -16.1 9.4 4.4 0.3
H17 0.096 3.609 -0.537 0.130 3.571 -0.542 3.6 -53.6 -10.8 1.1
H18 1.087 2.227 -0.513 1.104 2.201 -0.519 7.5 -5.5 -1.0 0.1

Sum of the work: 26.0 kcal/mol. Energy above the relaxed shape: 26.5 kcal/mol

**FCO[SiH2]c1ccc(Cl)cc1**

atom x y z x0 y0 z0 Fx Fy Fz work
F1 2.753 0.812 -1.436 2.676 0.852 -1.457 -38.3 14.3 -18.1 2.0
C2 1.458 1.075 -2.200 1.518 1.029 -2.194 -37.7 -75.5 219.4 1.3
O3 0.722 2.040 -1.600 0.769 2.048 -1.659 -4.1 31.8 -2.4 0.1
Si4 0.169 2.133 -0.004 0.284 2.071 -0.076 80.9 5.6 -11.1 4.9
C5 -0.238 0.466 0.463 -0.280 0.385 0.457 -62.1 -57.8 4.7 3.6
C6 0.725 -0.475 0.994 0.621 -0.526 1.024 -200.1 -11.4 -63.6 9.7
C7 0.366 -1.786 1.174 0.220 -1.804 1.395 -67.2 -97.1 63.9 12.8
C8 -1.030 -2.209 1.150 -1.103 -2.176 1.199 5.4 79.0 -29.6 0.4
Cl9 -1.847 -3.770 1.536 -1.613 -3.765 1.657 36.9 37.4 -6.7 4.0
C10 -1.925 -1.146 0.704 -2.026 -1.300 0.643 -89.4 -199.3 30.1 18.9
C11 -1.664 0.012 0.247 -1.606 -0.028 0.275 72.9 149.3 -34.5 -1.4
H12 1.830 1.312 -3.034 1.811 1.302 -3.204 47.6 39.8 -155.4 12.6
H13 0.931 0.125 -1.964 0.986 0.077 -2.166 14.2 5.6 -30.1 3.3
H14 1.517 2.293 0.800 1.390 2.507 0.792 -33.2 14.0 -11.7 3.7
H15 -0.883 3.161 0.052 -0.831 3.029 -0.044 3.5 -3.1 -0.3 0.3
H16 1.560 -0.077 1.139 1.653 -0.238 1.176 168.8 58.4 33.0 3.8
H17 0.837 -2.585 1.778 0.917 -2.504 1.830 28.9 20.3 -20.3 1.5
H18 -2.974 -1.549 0.572 -3.051 -1.613 0.507 23.4 15.3 8.5 -1.7
H19 -2.526 0.667 -0.218 -2.329 0.653 -0.155 49.7 -26.4 24.3 5.8

Sum of the work: 85.6 kcal/mol. Energy above the relaxed shape: 85.1 kcal/mol